Reaction enthalpies from bond strengths (computed, gas phase, 298.15 K, bond dissociation enthalpies in kcal/mol, from a machine-learned potential, ±0.6 kcal/mol):

CC(=O)OCOC(=O)C(O)C(F)(F)F + F (hydrogen fluoride) → OC(F)C(F)(F)F + CC(=O)OCOC=O
Broken: C-C in CC(=O)OCOC(=O)C(O)C(F)(F)F 86.8, F-H in F (hydrogen fluoride) 136.3
Formed: C-F in OC(F)C(F)(F)F 114.3, C-H in CC(=O)OCOC=O 98.9
ΔH = 223.1 - 213.2 = 9.9 kcal/mol